**Enthalpies of isomers, computed (gas phase, 298.15 K, machine-learned potential, ±1.4 kJ/mol)**

C5H8N2O

isomer: enthalpy above the lowest of these (kJ/mol)
C=C[C@H]1N[C@@H]1C(N)=O: 0
N#CCN1CCCO1: 131

C12H9ClF2N6O2

O=C(O[C@H]1N[C@@H](Cl)N(C(F)F)c2nncnc21)c1cccnc1: 0
O=C(O[C@H]1N[C@H](Cl)N(C(F)F)c2nncnc21)c1cccnc1: 18

C9H16ClN

Cl[C@H]1CCC[C@H]2CNCC[C@@H]21: 0
Cl[C@H]1CCC[C@@H]2CNCC[C@H]21: 3
Cl[C@H]1CCC[C@H]2CNCC[C@H]21: 10
Cl[C@H]1CCC[C@@H]2CNCC[C@@H]21: 13